Vibrations of C#CCCC(=O)[C@H](O)c1ccccc1, C12H12O2 (computed, gas phase, harmonic)

Vibrational wavenumbers, cm⁻¹: 28, 34, 46, 75, 80, 110, 207, 211, 244, 327, 338, 345, 409, 416, 449, 495, 507, 568, 625, 637, 648, 654, 710, 717, 759, 781, 841, 861, 892, 935, 971, 990, 1008, 1019, 1025, 1046, 1049, 1094, 1111, 1155, 1174, 1186, 1196, 1229, 1251, 1307, 1319, 1324, 1348, 1376, 1407, 1430, 1458, 1484, 1489, 1532, 1636, 1653, 1763, 2179, 2990, 3048, 3067, 3084, 3112, 3170, 3185, 3194, 3203, 3211, 3464, 3699
Zero-point energy: 547.8 kJ/mol
Entropy at 298.15 K (vibrations below 60 cm^-1 counted as 60): 488.5 J/(mol K)
Rotational constants (GHz): 0.917, 0.439, 0.336